## Proton affinities, computed (isolated molecules, 298.15 K, machine-learned potential, ±2 kJ/mol)

### N#Cc1ccc(S)cc1

ion formed,atom,proton affinity (kJ/mol)
[NH+]#Cc1ccc(S)cc1,N,821.7

### CC(=O)C(=O)c1ccc(Cl)cc1

ion formed,atom,proton affinity (kJ/mol)
CC(=O)C(=[OH+])c1ccc(Cl)cc1,O,835.4
CC(=[OH+])C(=O)c1ccc(Cl)cc1,O,807.9

### CN(C)COC(=O)C(N)[N+](=O)[O-]

ion formed,atom,proton affinity (kJ/mol)
C[NH+](C)COC(=O)C(N)[N+](=O)[O-],N,923.4